## Vibrations, computed (isolated molecules, harmonic)

### CC(=O)C[C@@H]1C(=O)N[C@H]1C(N)=O, C7H10N2O3

Harmonic vibrations (cm^-1): 35, 62, 72, 96, 101, 130, 180, 224, 242, 305, 384, 398, 430, 458, 477, 529, 599, 621, 646, 684, 720, 761, 819, 854, 916, 955, 972, 1006, 1069, 1088, 1130, 1140, 1168, 1186, 1212, 1222, 1283, 1317, 1339, 1372, 1394, 1412, 1434, 1452, 1474, 1486, 1640, 1761, 1769, 1858, 3028, 3048, 3059, 3074, 3102, 3118, 3169, 3545, 3612, 3708
Zero-point energy: 456.6 kJ/mol
Entropy at 298.15 K (vibrations below 60 cm^-1 counted as 60): 464.6 J/(mol K)
Rotational constants (GHz): 1.214, 0.741, 0.491

### CC(=O)C[C@@H]1C(=O)N[C@H]1Cc1ccccc1, C13H15NO2

Harmonic vibrations (cm^-1): 27, 34, 37, 62, 70, 81, 100, 105, 208, 213, 237, 269, 352, 369, 412, 420, 463, 475, 515, 538, 595, 619, 629, 691, 713, 720, 764, 816, 831, 846, 862, 884, 928, 933, 973, 989, 1001, 1006, 1008, 1018, 1050, 1074, 1090, 1110, 1144, 1164, 1174, 1188, 1199, 1201, 1215, 1230, 1236, 1279, 1327, 1333, 1343, 1362, 1383, 1389, 1405, 1423, 1456, 1474, 1486, 1488, 1489, 1533, 1632, 1654, 1769, 1844, 3025, 3042, 3046, 3051, 3072, 3099, 3106, 3116, 3165, 3168, 3170, 3186, 3195, 3207, 3620
Zero-point energy: 671.3 kJ/mol
Entropy at 298.15 K (vibrations below 60 cm^-1 counted as 60): 530.8 J/(mol K)
Rotational constants (GHz): 0.878, 0.289, 0.231

### CC(=O)C[C@@H]1C(=O)N[C@@H]1Cl, C6H8ClNO2

Harmonic vibrations (cm^-1): 44, 60, 66, 112, 122, 216, 235, 337, 341, 405, 464, 468, 530, 610, 665, 732, 755, 843, 852, 932, 941, 998, 1030, 1062, 1156, 1166, 1174, 1204, 1236, 1291, 1314, 1330, 1380, 1394, 1416, 1458, 1474, 1486, 1776, 1869, 3043, 3047, 3094, 3114, 3116, 3153, 3166, 3626
Zero-point energy: 360.7 kJ/mol
Entropy at 298.15 K (vibrations below 60 cm^-1 counted as 60): 429.9 J/(mol K)
Rotational constants (GHz): 1.600, 0.860, 0.659